## Bond dissociation enthalpy by substituent (calculated, isolated molecules, 298.15 K, ±0.02 eV)

{"substituent": "trifluoromethoxy", "molecule": "C=CC(OC(C)=O)OC(F)(F)F", "product": "C=C[C](OC(C)=O)OC(F)(F)F + [H]", "bond_dissociation_enthalpy_ev": 3.868}
{"substituent": "2-thienyl", "molecule": "C=CC(OC(C)=O)c1cccs1", "product": "C=C[C](OC(C)=O)c1cccs1 + [H]", "bond_dissociation_enthalpy_ev": 3.346}
{"substituent": "carboxy", "molecule": "C=CC(OC(C)=O)C(=O)O", "product": "C=C[C](OC(C)=O)C(=O)O + [H]", "bond_dissociation_enthalpy_ev": 3.519}
{"substituent": "hydroxy", "molecule": "C=CC(O)OC(C)=O", "product": "C=C[C](O)OC(C)=O + [H]", "bond_dissociation_enthalpy_ev": 3.698}
{"substituent": "acetamido", "molecule": "C=CC(NC(C)=O)OC(C)=O", "product": "C=C[C](NC(C)=O)OC(C)=O + [H]", "bond_dissociation_enthalpy_ev": 3.680}
{"substituent": "ethynyl", "molecule": "C#CC(C=C)OC(C)=O", "product": "C#C[C](C=C)OC(C)=O + [H]", "bond_dissociation_enthalpy_ev": 3.410}
{"substituent": "dimethylphosphino", "molecule": "C=CC(OC(C)=O)P(C)C", "product": "C=C[C](OC(C)=O)P(C)C + [H]", "bond_dissociation_enthalpy_ev": 3.663}
{"substituent": "amino", "molecule": "C=CC(N)OC(C)=O", "product": "C=C[C](N)OC(C)=O + [H]", "bond_dissociation_enthalpy_ev": 3.657}
{"substituent": "methoxy", "molecule": "C=CC(OC)OC(C)=O", "product": "C=C[C](OC)OC(C)=O + [H]", "bond_dissociation_enthalpy_ev": 3.765}
{"substituent": "isopropyl", "molecule": "C=CC(OC(C)=O)C(C)C", "product": "C=C[C](OC(C)=O)C(C)C + [H]", "bond_dissociation_enthalpy_ev": 3.696}
{"substituent": "cyanomethyl", "molecule": "C=CC(CC#N)OC(C)=O", "product": "C=C[C](CC#N)OC(C)=O + [H]", "bond_dissociation_enthalpy_ev": 3.726}
{"substituent": "ethyl", "molecule": "C=CC(CC)OC(C)=O", "product": "C=C[C](CC)OC(C)=O + [H]", "bond_dissociation_enthalpy_ev": 3.697}
{"substituent": "2-hydroxyethyl", "molecule": "C=CC(CCO)OC(C)=O", "product": "C=C[C](CCO)OC(C)=O + [H]", "bond_dissociation_enthalpy_ev": 3.711}
{"substituent": "trimethylsilyl", "molecule": "C=CC(OC(C)=O)[Si](C)(C)C", "product": "C=C[C](OC(C)=O)[Si](C)(C)C + [H]", "bond_dissociation_enthalpy_ev": 3.538}
{"substituent": "4-methoxyphenyl", "molecule": "C=CC(OC(C)=O)c1ccc(OC)cc1", "product": "C=C[C](OC(C)=O)c1ccc(OC)cc1 + [H]", "bond_dissociation_enthalpy_ev": 3.453}
{"substituent": "silyl", "molecule": "C=CC([SiH3])OC(C)=O", "product": "C=C[C]([SiH3])OC(C)=O + [H]", "bond_dissociation_enthalpy_ev": 3.408}
{"substituent": "phenoxy", "molecule": "C=CC(OC(C)=O)Oc1ccccc1", "product": "C=C[C](OC(C)=O)Oc1ccccc1 + [H]", "bond_dissociation_enthalpy_ev": 3.780}
{"substituent": "tert-butyl", "molecule": "C=CC(OC(C)=O)C(C)(C)C", "product": "C=C[C](OC(C)=O)C(C)(C)C + [H]", "bond_dissociation_enthalpy_ev": 3.729}
{"substituent": "4-aminophenyl", "molecule": "C=CC(OC(C)=O)c1ccc(N)cc1", "product": "C=C[C](OC(C)=O)c1ccc(N)cc1 + [H]", "bond_dissociation_enthalpy_ev": 3.440}
{"substituent": "2-furyl", "molecule": "C=CC(OC(C)=O)c1ccco1", "product": "C=C[C](OC(C)=O)c1ccco1 + [H]", "bond_dissociation_enthalpy_ev": 3.338}
{"substituent": "methoxymethyl", "molecule": "C=CC(COC)OC(C)=O", "product": "C=C[C](COC)OC(C)=O + [H]", "bond_dissociation_enthalpy_ev": 3.698}
{"substituent": "4-nitrophenyl", "molecule": "C=CC(OC(C)=O)c1ccc([N+](=O)[O-])cc1", "product": "C=C[C](OC(C)=O)c1ccc([N+](=O)[O-])cc1 + [H]", "bond_dissociation_enthalpy_ev": 3.429}
{"substituent": "methoxycarbonyl", "molecule": "C=CC(OC(C)=O)C(=O)OC", "product": "C=C[C](OC(C)=O)C(=O)OC + [H]", "bond_dissociation_enthalpy_ev": 3.532}
{"substituent": "bromo", "molecule": "C=CC(Br)OC(C)=O", "product": "C=C[C](Br)OC(C)=O + [H]", "bond_dissociation_enthalpy_ev": 3.813}
{"substituent": "cyclopropyl", "molecule": "C=CC(OC(C)=O)C1CC1", "product": "C=C[C](OC(C)=O)C1CC1 + [H]", "bond_dissociation_enthalpy_ev": 3.682}
{"substituent": "propynyl", "molecule": "C=CC(C#CC)OC(C)=O", "product": "C=C[C](C#CC)OC(C)=O + [H]", "bond_dissociation_enthalpy_ev": 3.394}
{"substituent": "propargyl", "molecule": "C#CCC(C=C)OC(C)=O", "product": "C#CC[C](C=C)OC(C)=O + [H]", "bond_dissociation_enthalpy_ev": 3.718}
{"substituent": "formyl", "molecule": "C=CC(C=O)OC(C)=O", "product": "C=C[C](C=O)OC(C)=O + [H]", "bond_dissociation_enthalpy_ev": 3.394}
{"substituent": "acetoxy", "molecule": "C=CC(OC(C)=O)OC(C)=O", "product": "C=C[C](OC(C)=O)OC(C)=O + [H]", "bond_dissociation_enthalpy_ev": 3.889}
{"substituent": "trifluoromethyl", "molecule": "C=CC(OC(C)=O)C(F)(F)F", "product": "C=C[C](OC(C)=O)C(F)(F)F + [H]", "bond_dissociation_enthalpy_ev": 3.822}
{"substituent": "methylsulfonyl", "molecule": "C=CC(OC(C)=O)S(C)(=O)=O", "product": "C=C[C](OC(C)=O)S(C)(=O)=O + [H]", "bond_dissociation_enthalpy_ev": 3.744}
{"substituent": "carboxymethyl", "molecule": "C=CC(CC(=O)O)OC(C)=O", "product": "C=C[C](CC(=O)O)OC(C)=O + [H]", "bond_dissociation_enthalpy_ev": 3.709}
{"substituent": "methylthio", "molecule": "C=CC(OC(C)=O)SC", "product": "C=C[C](OC(C)=O)SC + [H]", "bond_dissociation_enthalpy_ev": 3.618}
{"substituent": "hydroxymethyl", "molecule": "C=CC(CO)OC(C)=O", "product": "C=C[C](CO)OC(C)=O + [H]", "bond_dissociation_enthalpy_ev": 3.646}
{"substituent": "4-methylphenyl", "molecule": "C=CC(OC(C)=O)c1ccc(C)cc1", "product": "C=C[C](OC(C)=O)c1ccc(C)cc1 + [H]", "bond_dissociation_enthalpy_ev": 3.447}
{"substituent": "cyclobutyl", "molecule": "C=CC(OC(C)=O)C1CCC1", "product": "C=C[C](OC(C)=O)C1CCC1 + [H]", "bond_dissociation_enthalpy_ev": 3.692}
{"substituent": "chloromethyl", "molecule": "C=CC(CCl)OC(C)=O", "product": "C=C[C](CCl)OC(C)=O + [H]", "bond_dissociation_enthalpy_ev": 3.669}
{"substituent": "2-oxopropyl", "molecule": "C=CC(CC(C)=O)OC(C)=O", "product": "C=C[C](CC(C)=O)OC(C)=O + [H]", "bond_dissociation_enthalpy_ev": 3.661}
{"substituent": "acetyl", "molecule": "C=CC(OC(C)=O)C(C)=O", "product": "C=C[C](OC(C)=O)C(C)=O + [H]", "bond_dissociation_enthalpy_ev": 3.493}
{"substituent": "4-(trifluoromethyl)phenyl", "molecule": "C=CC(OC(C)=O)c1ccc(C(F)(F)F)cc1", "product": "C=C[C](OC(C)=O)c1ccc(C(F)(F)F)cc1 + [H]", "bond_dissociation_enthalpy_ev": 3.582}